Computed conformers (isolated molecules, atoms numbered as in the SMILES, hydrogens last, machine-learned potential, ±0.1 kcal/mol)

NNc1nc(Cl)co1:

conformer: shape, relative energy (kcal/mol)
1: H9-N1-N2-C3 29°; N1-N2-C3-N4 15°, 0.00
2: H9-N1-N2-C3 82°; N1-N2-C3-N4 154°, 1.70
3: H9-N1-N2-C3 -144°; N1-N2-C3-N4 -147°, 3.50

NNc1nc(Cn2nnnc2N)c(OC(F)(F)F)c2ncccc12:

1: H25-N1-N2-C3 85°; N1-N2-C3-N4 -12°; N4-C5-C6-N7 68°; C5-C6-N7-N8 -112°; N10-C11-N12-H30 -20°, 0.00
2: H25-N1-N2-C3 42°; N1-N2-C3-N4 11°; N4-C5-C6-N7 57°; C5-C6-N7-N8 101°; N10-C11-N12-H30 -8°; hydrogen bond N12-H···N4 2.22 Å, 0.20
3: H25-N1-N2-C3 32°; N1-N2-C3-N4 12°; N4-C5-C6-N7 67°; C5-C6-N7-N8 99°; N10-C11-N12-H30 -136°; hydrogen bond N12-H···N4 2.23 Å, 0.36
4: H25-N1-N2-C3 83°; N1-N2-C3-N4 -11°; N4-C5-C6-N7 46°; C5-C6-N7-N8 -107°; N10-C11-N12-H30 10°, 1.25
5: H25-N1-N2-C3 -90°; N1-N2-C3-N4 12°; N4-C5-C6-N7 99°; C5-C6-N7-N8 141°; N10-C11-N12-H30 19°; hydrogen bond N12-H···N4 2.26 Å, 2.87